## Computed bonds broken and formed (isolated molecules, 298.15 K, bond dissociation enthalpies in kcal/mol, ±0.5 kcal/mol)

CCCN(C)C(=O)CC + O → CCCN(C)C(=O)CO + C
Broken: C-C in CCCN(C)C(=O)CC 86.8, O-H in O 118.6
Formed: C-O in CCCN(C)C(=O)CO 93.7, C-H in C 104.7
ΔH = 205.4 - 198.4 = 7.0 kcal/mol

CCCN(C)C(=O)CN + C → CC + CCCNC(=O)CN
Broken: C-N in CCCN(C)C(=O)CN 88.0, C-H in C 104.7
Formed: C-C in CC 90.0, N-H in CCCNC(=O)CN 108.3
ΔH = 192.7 - 198.3 = -5.6 kcal/mol

CCN(C)C(=O)CC=O + O → O=CCO + CCN(C)C=O
Broken: C-C in CCN(C)C(=O)CC=O 77.6, O-H in O 118.6
Formed: C-O in O=CCO 88.3, C-H in CCN(C)C=O 94.2
ΔH = 196.2 - 182.5 = 13.7 kcal/mol